Conformers, calculated (isolated molecules, atoms numbered as in the SMILES, hydrogens last, ±0.4 kJ/mol)

C/C=C/C=C\C=C/OC(C)=O:

conformer: shape | ΔE (kJ/mol)
1: C2-C3-C4-C5 -180°; C4-C5-C6-C7 -180°; C6-C7-O8-C9 -180°; C7-O8-C9-C10 179° | 0.00
2: C2-C3-C4-C5 -175°; C4-C5-C6-C7 48°; C6-C7-O8-C9 -163°; C7-O8-C9-C10 -179° | 13.02
3: C2-C3-C4-C5 -42°; C4-C5-C6-C7 174°; C6-C7-O8-C9 178°; C7-O8-C9-C10 180° | 13.07

C/C=C/C=C\C=C\OC(C)=O:

1: C2-C3-C4-C5 -180°; C4-C5-C6-C7 -180°; C6-C7-O8-C9 -180°; C7-O8-C9-C10 -180° | 0.00
2: C2-C3-C4-C5 175°; C4-C5-C6-C7 -40°; C6-C7-O8-C9 -177°; C7-O8-C9-C10 -179° | 12.95
3: C2-C3-C4-C5 180°; C4-C5-C6-C7 -180°; C6-C7-O8-C9 1°; C7-O8-C9-C10 -180° | 13.00
4: C2-C3-C4-C5 -42°; C4-C5-C6-C7 175°; C6-C7-O8-C9 -178°; C7-O8-C9-C10 -179° | 13.16
5: C2-C3-C4-C5 -39°; C4-C5-C6-C7 170°; C6-C7-O8-C9 38°; C7-O8-C9-C10 179° | 25.27